## Calculated conformers of O[C@@H](c1ccc2cn[nH]c2c1)[C@]1(OC2CCCCC2)COSC1 (isolated molecules, atoms numbered as in the SMILES, hydrogens last, ±0.4 kJ/mol)

{"conformer": "1", "shape": "H24-O1-C2-C3 -155°; O1-C2-C3-C4 22°; O1-C2-C12-O13 177°; C2-C12-O13-C14 173°; C12-O13-C14-C15 -117°; O13 on C14 equatorial; hydrogen bond O1-H···O21 2.02 Å", "energy_above_the_lowest_kj_per_mol": 0.0}
{"conformer": "2", "shape": "H24-O1-C2-C3 52°; O1-C2-C3-C4 43°; O1-C2-C12-O13 176°; C2-C12-O13-C14 99°; C12-O13-C14-C15 89°; O13 on C14 axial", "energy_above_the_lowest_kj_per_mol": 3.1}
{"conformer": "3", "shape": "H24-O1-C2-C3 -81°; O1-C2-C3-C4 43°; O1-C2-C12-O13 -51°; C2-C12-O13-C14 -143°; C12-O13-C14-C15 -78°; O13 on C14 equatorial; hydrogen bond O1-H···O13 2.10 Å", "energy_above_the_lowest_kj_per_mol": 4.3}
{"conformer": "4", "shape": "H24-O1-C2-C3 -163°; O1-C2-C3-C4 33°; O1-C2-C12-O13 45°; C2-C12-O13-C14 97°; C12-O13-C14-C15 -58°; O13 on C14 equatorial; hydrogen bond O1-H···O13 2.03 Å", "energy_above_the_lowest_kj_per_mol": 12.3}
{"conformer": "5", "shape": "H24-O1-C2-C3 45°; O1-C2-C3-C4 42°; O1-C2-C12-O13 74°; C2-C12-O13-C14 -74°; C12-O13-C14-C15 -125°; O13 on C14 equatorial", "energy_above_the_lowest_kj_per_mol": 13.8}